## Computed geometry and vibrations (gas phase, Å, at the energy minimum)

### O=C(N[C@@H]1SCS[C@@H]2SCN[C@H]21)[C@@H]1CN[C@@H](C(=O)O)C1, C11H17N3O3S3

Frequencies (harmonic, cm-1): 11, 22, 39, 42, 60, 77, 88, 98, 128, 155, 198, 209, 227, 244, 272, 302, 319, 343, 359, 366, 397, 438, 443, 454, 513, 560, 582, 584, 625, 669, 674, 688, 692, 723, 750, 760, 769, 784, 802, 818, 836, 851, 859, 900, 920, 938, 947, 984, 995, 1021, 1032, 1059, 1067, 1098, 1102, 1140, 1146, 1154, 1164, 1180, 1195, 1204, 1210, 1216, 1225, 1230, 1258, 1259, 1283, 1285, 1309, 1316, 1333, 1341, 1354, 1364, 1379, 1405, 1408, 1456, 1460, 1493, 1504, 1507, 1524, 1561, 1733, 1811, 3017, 3028, 3067, 3067, 3074, 3076, 3077, 3087, 3102, 3126, 3128, 3138, 3152, 3474, 3504, 3532, 3767
Zero-point energy: 776 kJ/mol
Entropy at 298.15 K (vibrations below 60 cm^-1 counted as 60): 603.9 J/(mol K)
Rotational constants (GHz): 0.544, 0.129, 0.118

37
O=C(N[C@@H]1SCS[C@@H]2SCN[C@H]21)[C@@H]1CN[C@@H](C(=O)O)C1 C11H17N3O3S3
O 0.2517 0.2612 -2.5530
C 0.1556 0.6303 -1.3924
N -0.4940 -0.0862 -0.4367
C -1.0092 -1.3938 -0.7321
S -2.6419 -1.6824 0.0331
C -2.2134 -2.8140 1.3683
S -1.5771 -4.4364 0.8396
C -0.6562 -3.8887 -0.6260
S 0.7087 -4.9987 -1.0515
C 1.9277 -3.6058 -0.9268
N 1.2124 -2.3746 -1.1182
C -0.0262 -2.5001 -0.3757
C 0.7342 1.9516 -0.9179
C 1.5178 1.8148 0.3875
N 0.4564 1.8896 1.4004
C -0.3976 2.9974 0.9945
C 0.0977 4.3245 1.5366
O 1.0760 4.4714 2.2216
O -0.7069 5.3394 1.1742
C -0.3713 2.9701 -0.5543
H -0.4373 0.2486 0.5193
H -1.1801 -1.4218 -1.8093
H -1.5208 -2.3397 2.0596
H -3.1468 -3.0011 1.8956
H -1.3445 -3.8471 -1.4691
H 2.3708 -3.6267 0.0665
H 2.6974 -3.7463 -1.6792
H 1.0207 -2.2067 -2.1002
H 0.2335 -2.4417 0.6857
H 1.3579 2.3116 -1.7310
H 2.2337 2.6376 0.4781
H 2.0530 0.8694 0.4638
H 0.8421 2.0584 2.3212
H -1.4121 2.8638 1.3724
H -0.3381 6.1417 1.5656
H -1.3375 2.6767 -0.9563
H -0.1362 3.9537 -0.9539

### O=C(N[C@@H]1SCS[C@@H]2SCN[C@H]21)[C@H]1CN[C@@H](C(=O)O)C1, C11H17N3O3S3

Frequencies (harmonic, cm-1): 20, 25, 36, 58, 60, 84, 105, 118, 167, 195, 204, 220, 224, 246, 258, 303, 308, 315, 343, 348, 393, 423, 446, 468, 517, 550, 554, 590, 624, 644, 678, 688, 714, 742, 755, 764, 768, 779, 811, 828, 846, 858, 877, 906, 930, 940, 957, 990, 997, 1029, 1043, 1049, 1056, 1097, 1106, 1136, 1146, 1152, 1161, 1176, 1193, 1196, 1204, 1214, 1223, 1231, 1260, 1271, 1287, 1292, 1308, 1315, 1330, 1338, 1344, 1354, 1387, 1403, 1426, 1434, 1442, 1485, 1507, 1511, 1520, 1566, 1743, 1823, 2990, 2995, 3022, 3040, 3052, 3079, 3080, 3088, 3104, 3124, 3128, 3136, 3156, 3462, 3495, 3553, 3767
Zero-point energy: 776 kJ/mol
Entropy at 298.15 K (vibrations below 60 cm^-1 counted as 60): 595.6 J/(mol K)
Rotational constants (GHz): 0.388, 0.194, 0.175

37
O=C(N[C@@H]1SCS[C@@H]2SCN[C@H]21)[C@H]1CN[C@@H](C(=O)O)C1 C11H17N3O3S3
O -1.5519 0.0814 2.3123
C -0.4120 0.2378 1.9081
N 0.2349 -0.6723 1.1257
C -0.5170 -1.6960 0.4507
S 0.6196 -3.1059 0.2593
C -0.4033 -4.2302 -0.7170
S -0.9775 -3.5920 -2.3037
C -1.9330 -2.2439 -1.5869
S -2.8488 -1.3233 -2.8465
C -2.3626 0.2977 -2.0590
N -1.8261 0.0173 -0.7538
C -1.0447 -1.2016 -0.8904
C 0.3714 1.5053 2.1948
C 1.8733 1.2957 2.3854
N 2.3624 1.2573 1.0064
C 1.7023 2.3825 0.3307
C 1.7171 2.1189 -1.1595
O 0.7632 1.9665 -1.8734
O 2.9874 2.0568 -1.6085
C 0.2994 2.4331 0.9512
H 1.1074 -0.3614 0.7097
H -1.3482 -1.9765 1.0985
H -1.2581 -4.5593 -0.1263
H 0.2258 -5.0939 -0.9241
H -2.6339 -2.6742 -0.8663
H -3.2376 0.9373 -2.0007
H -1.5983 0.7588 -2.6792
H -2.5669 -0.1203 -0.0736
H -0.1993 -0.9833 -1.5501
H -0.0926 1.9604 3.0649
H 2.2869 2.1378 2.9528
H 2.1183 0.3696 2.9024
H 3.3692 1.3101 0.9361
H 2.2341 3.3263 0.5002
H 2.9403 1.8507 -2.5509
H -0.4463 2.0833 0.2392
H 0.0453 3.4493 1.2411

### CS(=O)(=O)[C@@]1(N)CC[C@@H](F)C[C@@](Br)([N+](=O)[O-])C1, C8H14BrFN2O4S

Frequencies (harmonic, cm-1): 47, 53, 70, 78, 111, 124, 153, 178, 192, 204, 223, 236, 253, 267, 289, 306, 315, 343, 362, 374, 413, 419, 449, 502, 511, 532, 545, 587, 642, 705, 740, 766, 786, 810, 846, 858, 893, 919, 938, 964, 970, 981, 997, 1002, 1049, 1085, 1094, 1139, 1172, 1194, 1221, 1242, 1272, 1304, 1336, 1345, 1355, 1361, 1367, 1385, 1389, 1409, 1413, 1417, 1420, 1461, 1463, 1467, 1484, 1489, 1504, 1624, 1668, 3051, 3055, 3063, 3078, 3080, 3097, 3102, 3108, 3134, 3156, 3165, 3180, 3479, 3565
Zero-point energy: 630 kJ/mol
Entropy at 298.15 K (vibrations below 60 cm^-1 counted as 60): 557.8 J/(mol K)
Rotational constants (GHz): 0.485, 0.277, 0.233

31
CS(=O)(=O)[C@@]1(N)CC[C@@H](F)C[C@@](Br)([N+](=O)[O-])C1 C8H14BrFN2O4S
C -2.4452 -0.9942 -1.9365
S -1.2016 -1.9991 -1.1801
O -1.8310 -2.7703 -0.1435
O -0.4767 -2.6747 -2.2220
C 0.0016 -0.8715 -0.3458
N 0.9559 -1.7457 0.2946
C 0.6721 -0.0248 -1.4256
C 1.8700 0.7981 -0.9613
C 1.6251 1.7340 0.2037
F 0.5229 2.5510 -0.0831
C 1.4022 1.0427 1.5429
C -0.0265 0.6007 1.7939
Br -0.0164 -0.5925 3.3423
N -0.8567 1.8018 2.3079
O -2.0500 1.7886 2.0653
O -0.2757 2.6540 2.9491
C -0.8086 -0.0332 0.6470
H -2.9617 -0.4180 -1.1741
H -3.1313 -1.6983 -2.4022
H -1.9938 -0.3566 -2.6905
H 0.4955 -2.3411 0.9743
H 1.3881 -2.3481 -0.3978
H 1.0005 -0.6871 -2.2278
H -0.0749 0.6483 -1.8480
H 2.2133 1.3909 -1.8098
H 2.6908 0.1382 -0.6767
H 2.4806 2.4021 0.3020
H 1.6836 1.6994 2.3611
H 2.0282 0.1548 1.5755
H -1.6109 -0.6309 1.0743
H -1.2695 0.7814 0.0909

### C[C@@](O)(c1ccc[nH]1)c1c(Br)ncnc1C/C=N\O, C12H13BrN4O2

Frequencies (harmonic, cm-1): 20, 33, 41, 68, 84, 96, 110, 138, 189, 192, 216, 218, 264, 282, 293, 299, 312, 352, 356, 391, 402, 450, 470, 507, 508, 546, 571, 608, 625, 626, 702, 729, 734, 744, 780, 811, 827, 840, 882, 895, 898, 920, 933, 961, 966, 988, 1053, 1066, 1086, 1100, 1114, 1135, 1148, 1169, 1182, 1210, 1217, 1276, 1292, 1295, 1316, 1332, 1356, 1386, 1398, 1409, 1441, 1447, 1457, 1471, 1493, 1496, 1509, 1563, 1584, 1610, 1705, 3047, 3063, 3132, 3138, 3149, 3196, 3216, 3251, 3262, 3278, 3669, 3814, 3846
Zero-point energy: 642 kJ/mol
Entropy at 298.15 K (vibrations below 60 cm^-1 counted as 60): 574.8 J/(mol K)
Rotational constants (GHz): 0.500, 0.214, 0.172

32
C[C@@](O)(c1ccc[nH]1)c1c(Br)ncnc1C/C=N\O C12H13BrN4O2
C 1.0374 -1.2597 1.3051
C 0.2277 -0.0530 0.8420
O -1.1810 -0.3275 0.9689
C 0.5092 1.1463 1.6942
C 1.1314 1.2628 2.9162
C 1.0426 2.6234 3.3123
C 0.3588 3.2915 2.3264
N 0.0303 2.3850 1.3573
C 0.4695 0.2029 -0.6497
C 1.5247 0.9819 -1.1461
Br 2.9707 1.5551 -0.0671
N 1.6563 1.3421 -2.4117
C 0.7388 0.8673 -3.2455
N -0.2042 -0.0113 -2.9446
C -0.3295 -0.3756 -1.6618
C -1.3521 -1.4606 -1.4325
C -1.4269 -2.4251 -2.5763
N -2.1879 -3.4479 -2.6038
O -2.9578 -3.5259 -1.4282
H 2.1042 -1.0724 1.1951
H 0.7657 -2.1292 0.7100
H 0.8188 -1.4735 2.3502
H -1.4070 -0.1299 1.8820
H 1.6301 0.4707 3.4467
H 1.4364 3.0613 4.2124
H 0.0773 4.3251 2.2391
H -0.4814 2.5907 0.5188
H 0.7932 1.2036 -4.2719
H -1.1664 -2.0070 -0.5141
H -2.3326 -1.0033 -1.2846
H -0.8163 -2.2920 -3.4568
H -3.4797 -4.3159 -1.5821

### c1cc(C[C@@H]2CC[C@@H]3CCCCC[C@@H]3C2)c2cnccc2c1, C21H27N

Frequencies (harmonic, cm-1): 19, 32, 48, 68, 116, 137, 153, 170, 173, 227, 242, 269, 283, 299, 315, 342, 378, 391, 408, 434, 439, 463, 475, 480, 504, 512, 526, 529, 583, 613, 626, 679, 746, 760, 764, 799, 806, 809, 819, 847, 848, 857, 869, 879, 898, 922, 928, 946, 950, 968, 980, 985, 988, 994, 996, 1026, 1030, 1067, 1069, 1082, 1087, 1100, 1102, 1115, 1127, 1137, 1148, 1161, 1178, 1191, 1198, 1216, 1229, 1242, 1249, 1250, 1271, 1288, 1292, 1295, 1302, 1311, 1317, 1337, 1346, 1350, 1364, 1370, 1376, 1379, 1386, 1391, 1397, 1400, 1401, 1408, 1409, 1420, 1426, 1473, 1478, 1481, 1487, 1489, 1493, 1495, 1496, 1502, 1504, 1508, 1533, 1623, 1630, 1667, 2987, 2994, 3003, 3008, 3009, 3012, 3012, 3014, 3019, 3023, 3028, 3028, 3055, 3056, 3058, 3060, 3061, 3066, 3068, 3071, 3072, 3168, 3172, 3177, 3182, 3195, 3200
Zero-point energy: 1150 kJ/mol
Entropy at 298.15 K (vibrations below 60 cm^-1 counted as 60): 568.3 J/(mol K)
Rotational constants (GHz): 0.590, 0.138, 0.129

49
c1cc(C[C@@H]2CC[C@@H]3CCCCC[C@@H]3C2)c2cnccc2c1 C21H27N
C 2.4028 -2.5129 -2.8090
C 1.4205 -1.5047 -2.6945
C 0.1671 -1.7687 -2.1935
C -0.8397 -0.6638 -2.0331
C -1.0049 -0.1814 -0.5865
C -2.1281 0.8438 -0.4844
C -2.2965 1.3096 0.9554
C -1.0224 1.9371 1.5275
C -0.7291 3.3276 0.9450
C -0.1724 4.2884 1.9942
C 1.2393 3.9769 2.4822
C 1.4867 2.5478 2.9686
C 1.5047 1.5199 1.8357
C 0.1495 0.9548 1.3881
C 0.2820 0.4246 -0.0409
C -0.1331 -3.1062 -1.7965
C -1.4029 -3.4938 -1.2907
N -1.7212 -4.7121 -0.9157
C -0.7595 -5.6672 -1.0214
C 0.4991 -5.4252 -1.5003
C 0.8510 -4.1182 -1.9089
C 2.1307 -3.7974 -2.4209
H 3.3765 -2.2608 -3.2055
H 1.6619 -0.4959 -3.0037
H -0.5279 0.1859 -2.6456
H -1.8124 -0.9823 -2.4157
H -1.2709 -1.0401 0.0409
H -3.0626 0.4160 -0.8551
H -1.8916 1.6966 -1.1305
H -3.1194 2.0232 1.0339
H -2.5685 0.4443 1.5679
H -1.2036 2.0797 2.5969
H -1.6566 3.7501 0.5499
H -0.0403 3.2630 0.0978
H -0.8555 4.2881 2.8490
H -0.1796 5.3057 1.5960
H 1.9478 4.1809 1.6733
H 1.4839 4.6755 3.2857
H 2.4596 2.5300 3.4634
H 0.7536 2.2705 3.7310
H 2.1386 0.6756 2.1155
H 1.9954 1.9837 0.9734
H -0.0906 0.1007 2.0328
H 0.5807 1.2494 -0.7002
H 1.0946 -0.3055 -0.0769
H -2.1885 -2.7537 -1.1997
H -1.0499 -6.6590 -0.7025
H 1.2233 -6.2256 -1.5698
H 2.8782 -4.5751 -2.5023